Computed conformers (isolated molecules, atoms numbered as in the SMILES, hydrogens last, from a machine-learned potential, ±0.1 kcal/mol)

C=CCNC(=O)Cc1ccc(C#N)cc1

conformer: shape | energy above the lowest (kcal/mol)
1: C1-C2-C3-N4 4°; C2-C3-N4-C5 -105°; C3-N4-C5-O6 -5°; N4-C5-C7-C8 -14°; C5-C7-C8-C9 92° | 0.00
2: C1-C2-C3-N4 120°; C2-C3-N4-C5 109°; C3-N4-C5-O6 4°; N4-C5-C7-C8 5°; C5-C7-C8-C9 -91° | 0.04
3: C1-C2-C3-N4 -119°; C2-C3-N4-C5 -92°; C3-N4-C5-O6 -5°; N4-C5-C7-C8 -10°; C5-C7-C8-C9 -84° | 0.05
4: C1-C2-C3-N4 -119°; C2-C3-N4-C5 -140°; C3-N4-C5-O6 4°; N4-C5-C7-C8 98°; C5-C7-C8-C9 -119° | 0.47
5: C1-C2-C3-N4 -120°; C2-C3-N4-C5 -144°; C3-N4-C5-O6 3°; N4-C5-C7-C8 94°; C5-C7-C8-C9 -125° | 0.51

C=CCNC(=O)Cc1ccccc1

1: C1-C2-C3-N4 5°; C2-C3-N4-C5 -113°; C3-N4-C5-O6 -6°; N4-C5-C7-C8 -25°; C5-C7-C8-C9 98° | 0.00
2: C1-C2-C3-N4 120°; C2-C3-N4-C5 104°; C3-N4-C5-O6 3°; N4-C5-C7-C8 5°; C5-C7-C8-C9 89° | 0.16
3: C1-C2-C3-N4 -120°; C2-C3-N4-C5 -119°; C3-N4-C5-O6 -1°; N4-C5-C7-C8 0°; C5-C7-C8-C9 -89° | 0.16
4: C1-C2-C3-N4 -121°; C2-C3-N4-C5 -122°; C3-N4-C5-O6 -1°; N4-C5-C7-C8 -7°; C5-C7-C8-C9 92° | 0.17
5: C1-C2-C3-N4 120°; C2-C3-N4-C5 87°; C3-N4-C5-O6 5°; N4-C5-C7-C8 -3°; C5-C7-C8-C9 86° | 0.20

C=CCNC(=O)Cc1cccs1

1: C1-C2-C3-N4 -121°; C2-C3-N4-C5 -104°; C3-N4-C5-O6 -5°; N4-C5-C7-C8 -18°; C5-C7-C8-C9 96° | 0.00
2: C1-C2-C3-N4 120°; C2-C3-N4-C5 89°; C3-N4-C5-O6 6°; N4-C5-C7-C8 16°; C5-C7-C8-C9 -93° | 0.03
3: C1-C2-C3-N4 -121°; C2-C3-N4-C5 -128°; C3-N4-C5-O6 0°; N4-C5-C7-C8 8°; C5-C7-C8-C9 -89° | 0.08
4: C1-C2-C3-N4 5°; C2-C3-N4-C5 -112°; C3-N4-C5-O6 -3°; N4-C5-C7-C8 -3°; C5-C7-C8-C9 -89° | 0.08

CC#CCC(=O)NCBr

1: C3-C4-C5-O6 175°; C4-C5-N7-C8 174°; C5-N7-C8-Br9 -91° | 0.00
2: C3-C4-C5-O6 175°; C4-C5-N7-C8 173°; C5-N7-C8-Br9 -91° | 0.02
3: C3-C4-C5-O6 115°; C4-C5-N7-C8 -14°; C5-N7-C8-Br9 -77° | 3.29
4: C3-C4-C5-O6 -116°; C4-C5-N7-C8 -13°; C5-N7-C8-Br9 -99° | 4.34
5: C3-C4-C5-O6 3°; C4-C5-N7-C8 -16°; C5-N7-C8-Br9 -76° | 5.32